Bond lengths and angles, calculated (isolated molecules, atoms numbered as in the SMILES, hydrogens last)

**CS(=O)(=O)OCC(=O)NCF**

| bond | length (Å) |
| --- | --- |
| C1-S2 | 1.751 |
| S2=O3 | 1.423 |
| S2=O4 | 1.428 |
| S2-O5 | 1.588 |
| O5-C6 | 1.441 |
| C6-C7 | 1.518 |
| C7=O8 | 1.213 |
| C7-N9 | 1.359 |
| N9-C10 | 1.417 |
| C10-F11 | 1.386 |
| C1-H12 | 1.085 |
| C1-H13 | 1.087 |
| C1-H14 | 1.085 |
| C6-H15 | 1.084 |
| C6-H16 | 1.089 |
| N9-H17 | 1.008 |
| C10-H18 | 1.085 |
| C10-H19 | 1.086 |

| angle | value (degrees) |
| --- | --- |
| C1-S2-O3 | 110.5 |
| C1-S2-O4 | 109.0 |
| C1-S2-O5 | 98.5 |
| O3-S2-O4 | 119.7 |
| O3-S2-O5 | 109.3 |
| O4-S2-O5 | 107.8 |
| S2-O5-C6 | 119.1 |
| O5-C6-C7 | 114.4 |
| C6-C7-O8 | 118.2 |
| C6-C7-N9 | 117.1 |
| O8-C7-N9 | 124.6 |
| C7-N9-C10 | 121.0 |
| N9-C10-F11 | 110.7 |

**C[S@](=O)CNC(=O)CCCl**

| bond | length (Å) |
| --- | --- |
| C1-S2 | 1.791 |
| S2=O3 | 1.488 |
| S2-C4 | 1.826 |
| C4-N5 | 1.430 |
| N5-C6 | 1.361 |
| C6=O7 | 1.218 |
| C6-C8 | 1.516 |
| C8-C9 | 1.511 |
| C9-Cl10 | 1.789 |
| C1-H11 | 1.087 |
| C1-H12 | 1.088 |
| C1-H13 | 1.089 |
| C4-H14 | 1.087 |
| C4-H15 | 1.089 |
| N5-H16 | 1.009 |
| C8-H17 | 1.089 |
| C8-H18 | 1.093 |
| C9-H19 | 1.085 |
| C9-H20 | 1.085 |

| angle | value (degrees) |
| --- | --- |
| C1-S2-O3 | 106.7 |
| C1-S2-C4 | 97.3 |
| O3-S2-C4 | 103.9 |
| S2-C4-N5 | 109.6 |
| C4-N5-C6 | 121.2 |
| N5-C6-O7 | 123.1 |
| N5-C6-C8 | 115.2 |
| O7-C6-C8 | 121.7 |
| C6-C8-C9 | 110.9 |
| C8-C9-Cl10 | 110.4 |

**CSCC(=O)NCC(C)(C)C**

| bond | length (Å) |
| --- | --- |
| C1-S2 | 1.802 |
| S2-C3 | 1.801 |
| C3-C4 | 1.525 |
| C4=O5 | 1.220 |
| C4-N6 | 1.349 |
| N6-C7 | 1.447 |
| C7-C8 | 1.534 |
| C8-C9 | 1.526 |
| C8-C10 | 1.526 |
| C8-C11 | 1.526 |
| C1-H12 | 1.088 |
| C1-H13 | 1.089 |
| C1-H14 | 1.087 |
| C3-H15 | 1.088 |
| C3-H16 | 1.090 |
| N6-H17 | 1.007 |
| C7-H18 | 1.092 |
| C7-H19 | 1.090 |
| C9-H20 | 1.091 |
| C9-H21 | 1.090 |
| C9-H22 | 1.091 |
| C10-H23 | 1.091 |
| C10-H24 | 1.092 |
| C10-H25 | 1.090 |
| C11-H26 | 1.090 |
| C11-H27 | 1.091 |
| C11-H28 | 1.090 |

| angle | value (degrees) |
| --- | --- |
| C1-S2-C3 | 98.9 |
| S2-C3-C4 | 117.3 |
| C3-C4-O5 | 119.7 |
| C3-C4-N6 | 116.1 |
| O5-C4-N6 | 124.2 |
| C4-N6-C7 | 122.5 |
| N6-C7-C8 | 114.4 |
| C7-C8-C9 | 107.3 |
| C7-C8-C10 | 110.1 |
| C7-C8-C11 | 110.2 |
| C9-C8-C10 | 109.5 |
| C9-C8-C11 | 109.7 |
| C10-C8-C11 | 109.9 |

**CSCC(=O)NCC(F)(F)F**

| bond | length (Å) |
| --- | --- |
| C1-S2 | 1.803 |
| S2-C3 | 1.800 |
| C3-C4 | 1.521 |
| C4=O5 | 1.215 |
| C4-N6 | 1.360 |
| N6-C7 | 1.433 |
| C7-C8 | 1.511 |
| C8-F9 | 1.334 |
| C8-F10 | 1.334 |
| C8-F11 | 1.342 |
| C1-H12 | 1.088 |
| C1-H13 | 1.087 |
| C1-H14 | 1.087 |
| C3-H15 | 1.090 |
| C3-H16 | 1.088 |
| N6-H17 | 1.008 |
| C7-H18 | 1.087 |
| C7-H19 | 1.089 |

| angle | value (degrees) |
| --- | --- |
| C1-S2-C3 | 98.6 |
| S2-C3-C4 | 116.3 |
| C3-C4-O5 | 120.9 |
| C3-C4-N6 | 115.5 |
| O5-C4-N6 | 123.5 |
| C4-N6-C7 | 121.2 |
| N6-C7-C8 | 111.3 |
| C7-C8-F9 | 112.1 |
| C7-C8-F10 | 110.8 |
| C7-C8-F11 | 111.1 |
| F9-C8-F10 | 108.0 |
| F9-C8-F11 | 107.0 |
| F10-C8-F11 | 107.6 |

**CSCC(=O)NCCCl**

| bond | length (Å) |
| --- | --- |
| C1-S2 | 1.802 |
| S2-C3 | 1.800 |
| C3-C4 | 1.521 |
| C4=O5 | 1.220 |
| C4-N6 | 1.352 |
| N6-C7 | 1.442 |
| C7-C8 | 1.515 |
| C8-Cl9 | 1.789 |
| C1-H10 | 1.088 |
| C1-H11 | 1.088 |
| C1-H12 | 1.087 |
| C3-H13 | 1.090 |
| C3-H14 | 1.088 |
| N6-H15 | 1.007 |
| C7-H16 | 1.088 |
| C7-H17 | 1.090 |
| C8-H18 | 1.085 |
| C8-H19 | 1.086 |

| angle | value (degrees) |
| --- | --- |
| C1-S2-C3 | 98.9 |
| S2-C3-C4 | 116.3 |
| C3-C4-O5 | 120.8 |
| C3-C4-N6 | 116.1 |
| O5-C4-N6 | 123.1 |
| C4-N6-C7 | 120.6 |
| N6-C7-C8 | 112.9 |
| C7-C8-Cl9 | 110.7 |

**CSCC(=O)NCCl**

| bond | length (Å) |
| --- | --- |
| C1-S2 | 1.803 |
| S2-C3 | 1.801 |
| C3-C4 | 1.519 |
| C4=O5 | 1.213 |
| C4-N6 | 1.370 |
| N6-C7 | 1.414 |
| C7-Cl8 | 1.811 |
| C1-H9 | 1.088 |
| C1-H10 | 1.087 |
| C1-H11 | 1.089 |
| C3-H12 | 1.087 |
| C3-H13 | 1.090 |
| N6-H14 | 1.009 |
| C7-H15 | 1.083 |
| C7-H16 | 1.083 |

| angle | value (degrees) |
| --- | --- |
| C1-S2-C3 | 98.5 |
| S2-C3-C4 | 114.9 |
| C3-C4-O5 | 121.7 |
| C3-C4-N6 | 115.2 |
| O5-C4-N6 | 123.1 |
| C4-N6-C7 | 120.2 |
| N6-C7-Cl8 | 112.3 |